Geometry, calculated (isolated molecules, Å, at the energy minimum)

CS/C=C\C=C/C1CC1, C8H12S:

21
C8H12S
C 0.5433 1.5653 1.4758
C 0.3203 -3.0889 -1.9331
S -0.7402 1.8881 2.6170
H 1.2872 -1.1704 -1.4342
H -0.4876 -3.6884 -1.5409
C -0.7066 -0.1302 0.1808
H -0.9367 3.8261 3.9422
H 1.3612 0.5109 -0.1114
H -1.6055 0.1135 0.7346
C 0.3161 -1.6208 -1.5732
C -0.2314 3.5243 3.1723
C -0.0063 -2.0712 -2.9794
H -1.7351 -1.6069 -0.8738
H 1.4567 2.1237 1.6387
H 1.2761 -3.5865 -1.9846
C -0.7779 -1.1154 -0.7320
H 0.7272 -1.8731 -3.7455
H -1.0343 -1.9833 -3.2976
C 0.4719 0.6541 0.4879
H -0.2656 4.2393 2.3548
H 0.7673 3.4898 3.6015

Rotational constants (GHz): 6.462, 0.424, 0.414

CS/C=C\C=C\C1CC1, C8H12S:

21
C8H12S
C -1.6315 -3.0168 0.3647
C 1.1985 1.8635 -0.9297
C 0.4957 -0.3749 -0.1241
C 0.3343 4.3536 -0.3354
C 0.4999 -1.7083 -0.2748
C -0.1772 -2.6789 0.6097
H 1.2609 4.7177 -0.7737
H -0.0066 0.0680 0.7284
S 0.5953 2.7533 0.4495
H 1.6961 2.4616 -1.6829
H 0.4343 -3.5204 0.9087
H -0.4411 4.2917 -1.0941
H -2.1295 -2.4637 -0.4172
H 0.0187 5.0404 0.4457
H 1.0284 -2.1290 -1.1257
C -1.2254 -2.2527 1.5930
C 1.1339 0.5268 -1.0609
H -1.9405 -4.0448 0.4765
H 1.5998 0.0856 -1.9343
H -1.2562 -2.7656 2.5416
H -1.4876 -1.2071 1.6349

Rotational constants (GHz): 3.535, 0.504, 0.463

O=C(Cc1cnccn1)[C@@H]1OCCCS1, C10H12N2O2S:

27
C10H12N2O2S
H -5.2288 -0.2652 1.7506
H 3.1077 0.8563 -0.6436
H 4.4219 -1.2180 -0.1320
N -2.6784 0.0356 -0.4110
C 2.4290 -1.5565 0.5165
C -2.5989 1.5851 1.3926
C 3.1188 0.0056 -1.3267
H -4.2951 -1.2443 -0.3526
O 1.0832 -1.6757 0.0391
C -0.7898 1.5611 -0.3753
H 3.8416 0.2056 -2.1153
C 3.4321 -1.2869 -0.5892
O 1.0375 1.0001 1.0574
H -0.5887 2.5773 -0.0446
H 2.6283 -2.5173 0.9847
H 2.4801 -0.7749 1.2724
H -2.0948 2.4012 1.8942
C 0.3568 0.6826 0.1083
H -0.8576 1.5290 -1.4608
S 1.5174 -0.1300 -2.1597
C -2.0757 1.0503 0.2139
C -3.7993 -0.4231 0.1469
C 0.5584 -0.6054 -0.6751
C -4.3171 0.1201 1.3153
H -0.4105 -0.9269 -1.0573
H 3.4409 -2.1159 -1.2975
N -3.7190 1.1300 1.9488

Rotational constants (GHz): 1.325, 0.288, 0.286

O=C[C@@H]1CC[C@@H](Br)C1, C6H9BrO:

17
C6H9BrO
C 0.4240 2.0956 -0.1009
Br -1.8295 -2.2810 0.3645
H 1.3185 0.4427 1.5767
C 0.4450 -0.0553 1.1555
H 1.6473 -0.9191 -0.4217
C -0.4045 0.8880 0.2574
O 0.8366 2.3582 -1.2041
H -0.2644 -2.0005 -1.5214
H -1.8741 0.1490 -1.2092
H 0.6772 2.7470 0.7558
H 1.0995 -2.1191 0.7576
C -0.8197 0.0562 -0.9667
H -0.1587 -0.4222 1.9824
C 0.8187 -1.2116 0.2294
C -0.4097 -1.3739 -0.6484
H -1.2638 1.2515 0.8225
H -0.2426 0.3946 -1.8295

Rotational constants (GHz): 3.778, 0.691, 0.666

COc1ncc(/C=C/c2nnn[nH]2)[nH]1, C7H8N6O:

22
C7H8N6O
C -0.1880 0.1728 -4.7070
N 0.1465 -0.2625 5.3675
C -0.1748 -0.0483 -2.4026
N 0.8311 0.8283 5.4049
C 0.3925 0.3060 3.3190
O 0.2135 0.6925 -3.4342
N -0.8573 -1.1631 -2.4307
H 0.1874 0.8793 -5.4376
H 0.8577 1.2178 1.4116
C 0.3562 0.3769 1.8739
H 1.5064 2.0365 3.8996
H 0.2439 -0.8123 -4.8625
N 0.1484 0.3544 -1.1521
H -1.2713 0.1012 -4.7576
C -0.2731 -0.5625 1.1434
H -0.7534 -1.3790 1.6682
H 0.6634 1.1846 -0.9275
C -0.9882 -1.5096 -1.1031
N 0.9957 1.2012 4.1216
H -1.5124 -2.4007 -0.8046
N -0.1453 -0.6194 4.0921
C -0.3789 -0.5941 -0.2822

Rotational constants (GHz): 3.237, 0.234, 0.219

COc1ncc(/C=C\c2nnn[nH]2)[nH]1, C7H8N6O:

22
C7H8N6O
O -0.3802 1.2521 2.5936
N -1.3486 0.0447 -3.7743
H 1.0651 1.6021 4.0406
C 0.2930 0.3497 1.8900
N 0.0103 0.1853 0.5870
C 0.2920 -1.0818 -2.3418
H -0.6103 2.1129 4.3956
H 1.7153 -2.1148 -1.2630
C -0.7630 -0.1238 -2.5730
H 0.5763 -1.6549 -3.2136
N -1.3475 0.7309 -1.7476
H -0.1524 0.3868 4.4659
H -1.1744 -0.4203 -4.6472
H 2.3828 -1.9151 1.2737
N -2.2792 1.4023 -2.4697
H -0.6778 0.6688 0.0119
C 0.9559 -1.3454 -1.1910
C 0.8618 -0.8077 0.1261
N -2.2910 1.0000 -3.6903
C 1.6087 -1.1678 1.2298
C 0.0133 1.3378 3.9658
N 1.2501 -0.4418 2.3314

Rotational constants (GHz): 1.494, 0.385, 0.307